Distorted molecules: calculated positions (Å) and forces (eV/Å, ±0.009); atoms in the order of the SMILES, hydrogens last

[SiH3]C=C=Cc1ccccc1

Energy above the relaxed shape: 0.686 eV

atom x y z Fx Fy Fz
Si1 -0.545 0.744 3.786 -0.004 0.009 0.014
C2 0.425 -0.507 2.812 0.015 -0.002 -0.026
C3 0.895 -0.214 1.627 -0.011 0.001 -0.007
C4 1.328 0.130 0.435 0.030 0.022 -0.030
C5 0.573 -0.048 -0.813 -0.142 -0.015 -0.436
C6 -0.707 -0.613 -0.831 -0.012 0.000 0.037
C7 -1.395 -0.760 -2.026 0.414 0.191 -0.102
C8 -0.818 -0.347 -3.226 1.862 0.988 -1.289
C9 0.507 0.252 -3.329 -4.784 -3.384 9.678
C10 1.143 0.361 -2.020 -0.055 0.300 -2.433
H11 -1.901 0.229 4.065 0.001 0.002 -0.001
H12 -0.632 1.987 3.002 -0.002 -0.003 0.000
H13 0.116 1.010 5.079 -0.001 -0.001 -0.004
H14 0.612 -1.499 3.213 -0.005 -0.009 0.008
H15 2.313 0.574 0.357 0.005 0.002 0.003
H16 -1.157 -0.935 0.098 -0.003 -0.004 0.007
H17 -2.383 -1.197 -2.024 0.027 0.021 -0.065
H18 -1.357 -0.463 -4.156 -0.225 -0.103 0.034
H19 0.908 0.536 -4.143 2.770 1.960 -5.617
H20 2.132 0.798 -2.017 0.119 0.022 0.229

C[S@@](=O)[C@H]1C[C@H]1C(N)=O

Energy above the relaxed shape: 0.821 eV

atom x y z Fx Fy Fz
C1 0.003 0.667 2.113 2.719 2.188 0.061
S2 -0.726 1.490 0.707 -0.494 0.269 1.077
O3 0.361 2.098 -0.075 0.630 0.470 -0.457
C4 -1.273 0.044 -0.082 -2.545 -0.792 -0.099
C5 -1.160 -0.003 -1.549 0.139 0.272 -2.880
C6 -0.471 -1.059 -0.733 0.868 1.642 0.004
C7 1.032 -1.300 -0.600 -3.514 6.621 -0.949
N8 1.788 -0.163 -0.715 1.218 -1.843 -0.127
O9 1.344 -2.383 -0.379 2.871 -5.409 0.969
H10 0.821 -0.002 1.790 -0.355 0.477 0.162
H11 0.385 1.502 2.796 -0.262 -1.174 -1.013
H12 -0.698 0.148 2.655 -1.871 -1.286 1.033
H13 -2.321 -0.230 0.282 1.699 0.293 -0.175
H14 -2.010 -0.335 -2.224 1.021 0.515 1.252
H15 -0.499 0.749 -2.069 -0.733 -0.820 0.904
H16 -0.962 -1.965 -0.705 -0.899 -1.814 0.103
H17 2.772 -0.276 -0.642 0.651 -0.320 0.089
H18 1.505 0.785 -0.728 -1.145 0.712 0.045